## Bonds broken and formed, calculated (isolated molecules, 298.15 K, bond dissociation enthalpies in kJ/mol, machine-learned potential, ±2 kJ/mol)

CC(=O)NCC(C)OC(C)=O + Br → CC(=O)NCC(C)Br + CC(=O)O; broken C-O in CC(=O)NCC(C)OC(C)=O 383.4, Br-H in Br 364.7; formed C-Br in CC(=O)NCC(C)Br 305.7, O-H in CC(=O)O 457.3; ΔH 748.1 - 763.0 = -14.9 kJ/mol

CC(=O)OC(C)CB(O)O + O → CC(=O)OC(O)CB(O)O + C; broken C-C in CC(=O)OC(C)CB(O)O 376.4, O-H in O 496.4; formed C-O in CC(=O)OC(O)CB(O)O 439.3, C-H in C 438.0; ΔH 872.8 - 877.3 = -4.5 kJ/mol

CC(=O)OC(C)CC(C)C + C → CCC(C)C + CCOC(C)=O; broken C-C in CC(=O)OC(C)CC(C)C 372.9, C-H in C 438.0; formed C-C in CCC(C)C 373.1, C-H in CCOC(C)=O 409.3; ΔH 810.9 - 782.4 = 28.5 kJ/mol

CC(=O)OC(C)CCCO + N → NCCO + CC(=O)OC(C)C; broken C-C in CC(=O)OC(C)CCCO 379.3, N-H in N 448.6; formed C-N in NCCO 368.7, C-H in CC(=O)OC(C)C 430.4; ΔH 827.9 - 799.1 = 28.8 kJ/mol

CC(=O)OC(C)CS(C)(=O)=O + ClCl → CC(Cl)CS(C)(=O)=O + CC(=O)OCl; broken C-O in CC(=O)OC(C)CS(C)(=O)=O 369.0, Cl-Cl in ClCl 242.0; formed C-Cl in CC(Cl)CS(C)(=O)=O 342.4, O-Cl in CC(=O)OCl 196.7; ΔH 611.0 - 539.1 = 71.9 kJ/mol